Conformers, computed (gas phase, atoms numbered as in the SMILES, hydrogens last, ±0.1 kcal/mol)

C#C[C@]12CC[C@H](C(C)(C)C)[C@H](OC3CCCC3)[C@@H]1CCS2:

| conformer | shape | relative energy (kcal/mol) |
| --- | --- | --- |
| 1 | C5-C6-C7-C8 -48°; C6-C11-O12-C13 163°; C11-O12-C13-C14 170°; C2 on C3 axial; S21 on C3 equatorial; C7 on C6 equatorial; O12 on C11 axial; C19 on C18 equatorial | 0.00 |
| 2 | C5-C6-C7-C8 77°; C6-C11-O12-C13 177°; C11-O12-C13-C14 -57°; C2 on C3 axial; S21 on C3 equatorial; C7 on C6 equatorial; O12 on C11 axial; C19 on C18 equatorial | 0.29 |
| 3 | C5-C6-C7-C8 -54°; C6-C11-O12-C13 116°; C11-O12-C13-C14 -173°; C2 on C3 axial; S21 on C3 equatorial; C7 on C6 equatorial; O12 on C11 axial; C19 on C18 equatorial | 0.52 |
| 4 | C5-C6-C7-C8 66°; C6-C11-O12-C13 118°; C11-O12-C13-C14 82°; C2 on C3 axial; S21 on C3 equatorial; C7 on C6 equatorial; O12 on C11 axial; C19 on C18 equatorial | 0.67 |

C#C[C@]12CC[C@H](C(C)(C)C)[C@@H](OC3CCCC3)[C@@H]1CCS2:

| conformer | shape | relative energy (kcal/mol) |
| --- | --- | --- |
| 1 | C5-C6-C7-C8 41°; C6-C11-O12-C13 -152°; C11-O12-C13-C14 97°; C2 on C3 axial; S21 on C3 equatorial; C7 on C6 equatorial; O12 on C11 equatorial; C19 on C18 equatorial | 0.00 |
| 2 | C5-C6-C7-C8 47°; C6-C11-O12-C13 -118°; C11-O12-C13-C14 176°; C2 on C3 axial; S21 on C3 equatorial; C7 on C6 equatorial; O12 on C11 equatorial; C19 on C18 equatorial | 0.15 |
| 3 | C5-C6-C7-C8 42°; C6-C11-O12-C13 -126°; C11-O12-C13-C14 155°; C2 on C3 axial; S21 on C3 equatorial; C7 on C6 equatorial; O12 on C11 equatorial; C19 on C18 equatorial | 0.89 |
| 4 | C5-C6-C7-C8 -78°; C6-C11-O12-C13 -112°; C11-O12-C13-C14 -171°; C2 on C3 axial; S21 on C3 equatorial; C7 on C6 equatorial; O12 on C11 equatorial; C19 on C18 equatorial | 1.11 |
| 5 | C5-C6-C7-C8 44°; C6-C11-O12-C13 67°; C11-O12-C13-C14 96°; C2 on C3 axial; S21 on C3 equatorial; C7 on C6 equatorial; O12 on C11 equatorial; C19 on C18 equatorial | 1.48 |

C#C[C@]12CC[C@H](C)[C@@]1(C(F)(F)F)CCN2C(=O)O:

| conformer | shape | relative energy (kcal/mol) |
| --- | --- | --- |
| 1 | C6-C8-C9-F10 173°; C14-N15-C16-O17 -170°; N15-C16-O18-H32 178° | 0.00 |
| 2 | C6-C8-C9-F10 56°; C14-N15-C16-O17 9°; N15-C16-O18-H32 179° | 0.49 |
| 3 | C6-C8-C9-F10 66°; C14-N15-C16-O17 10°; N15-C16-O18-H32 180° | 0.77 |
| 4 | C6-C8-C9-F10 -175°; C14-N15-C16-O17 -173°; N15-C16-O18-H32 178° | 1.40 |
| 5 | C6-C8-C9-F10 -173°; C14-N15-C16-O17 -8°; N15-C16-O18-H32 11° | 3.63 |

C#C[C@]12CC[C@@H](C)[C@]1(C(F)(F)F)CCN2C(=O)O:

| conformer | shape | relative energy (kcal/mol) |
| --- | --- | --- |
| 1 | C6-C8-C9-F10 -76°; C14-N15-C16-O17 14°; N15-C16-O18-H32 -178° | 0.00 |
| 2 | C6-C8-C9-F10 42°; C14-N15-C16-O17 -164°; N15-C16-O18-H32 177° | 0.05 |
| 3 | C6-C8-C9-F10 43°; C14-N15-C16-O17 12°; N15-C16-O18-H32 -5° | 6.24 |
| 4 | C6-C8-C9-F10 43°; C14-N15-C16-O17 -156°; N15-C16-O18-H32 4° | 6.27 |